Bond dissociation enthalpies (calculated, gas phase, 298.15 K, ±2 kJ/mol):

O=C(OCF)c1cccc(CO)c1

| bond | radicals formed | bond dissociation enthalpy (kJ/mol) |
| --- | --- | --- |
| C-H | O=C(OCF)c1[c]c(CO)ccc1 + [H] | 479 |
| C-F | [CH2]OC(=O)c1cccc(CO)c1 + [F] | 478 |
| C-H | O=C(OCF)c1[c]ccc(CO)c1 + [H] | 478 |
| C-H | O=C(OCF)c1c[c]cc(CO)c1 + [H] | 473 |
| C-H | O=C(OCF)c1cc[c]c(CO)c1 + [H] | 472 |
| C-C | O=[C]OCF + OCc1c[c]ccc1 | 449 |
| O-H | [O]Cc1cccc(C(=O)OCF)c1 + [H] | 438 |
| C-H | O=C(O[CH]F)c1cccc(CO)c1 + [H] | 424 |
| C-C | O=C(OCF)c1c[c]ccc1 + [CH2]O | 415 |
| C-O | O=[C]c1cccc(CO)c1 + [O]CF | 396 |
| C-O | [O]C(=O)c1cccc(CO)c1 + [CH2]F | 391 |
| C-H | O=C(OCF)c1cccc([CH]O)c1 + [H] | 346 |
| C-O | [CH2]c1cccc(C(=O)OCF)c1 + [OH] | 340 |

O=C(OCF)c1cccc(Cc2ccccc2)c1

| bond | radicals formed | bond dissociation enthalpy (kJ/mol) |
| --- | --- | --- |
| C-F | [CH2]OC(=O)c1cccc(Cc2ccccc2)c1 + [F] | 479 |
| C-H | O=C(OCF)c1[c]ccc(Cc2ccccc2)c1 + [H] | 477 |
| C-H | O=C(OCF)c1[c]c(Cc2ccccc2)ccc1 + [H] | 476 |
| C-H | O=C(OCF)c1cc[c]c(Cc2ccccc2)c1 + [H] | 473 |
| C-H | O=C(OCF)c1cccc(Cc2cc[c]cc2)c1 + [H] | 473 |
| C-H | O=C(OCF)c1c[c]cc(Cc2ccccc2)c1 + [H] | 472 |
| C-H | O=C(OCF)c1cccc(Cc2[c]cccc2)c1 + [H] | 471 |
| C-H | O=C(OCF)c1cccc(Cc2c[c]ccc2)c1 + [H] | 471 |
| C-C | O=[C]OCF + [c]1cccc(Cc2ccccc2)c1 | 451 |
| C-H | O=C(O[CH]F)c1cccc(Cc2ccccc2)c1 + [H] | 423 |
| C-O | O=[C]c1cccc(Cc2ccccc2)c1 + [O]CF | 397 |
| C-O | [O]C(=O)c1cccc(Cc2ccccc2)c1 + [CH2]F | 392 |
| C-C | O=C(OCF)c1c[c]ccc1 + [CH2]c1ccccc1 | 382 |
| C-C | [CH2]c1cccc(C(=O)OCF)c1 + [c]1ccccc1 | 381 |
| C-H | O=C(OCF)c1cccc([CH]c2ccccc2)c1 + [H] | 349 |

O=C(OCF)c1cccc(Cl)c1

| bond | radicals formed | bond dissociation enthalpy (kJ/mol) |
| --- | --- | --- |
| C-H | O=C(OCF)c1[c]c(Cl)ccc1 + [H] | 484 |
| C-H | O=C(OCF)c1cc[c]c(Cl)c1 + [H] | 480 |
| C-H | O=C(OCF)c1[c]ccc(Cl)c1 + [H] | 480 |
| C-F | [CH2]OC(=O)c1cccc(Cl)c1 + [F] | 479 |
| C-H | O=C(OCF)c1c[c]cc(Cl)c1 + [H] | 474 |
| C-C | O=[C]OCF + Clc1c[c]ccc1 | 448 |
| C-H | O=C(O[CH]F)c1cccc(Cl)c1 + [H] | 424 |
| C-Cl | O=C(OCF)c1c[c]ccc1 + [Cl] | 404 |
| C-O | O=[C]c1cccc(Cl)c1 + [O]CF | 397 |
| C-O | [O]C(=O)c1cccc(Cl)c1 + [CH2]F | 394 |